Computed conformers (gas phase, atoms numbered as in the SMILES, hydrogens last, ±0.4 kJ/mol)

CS(=O)(=O)[C@H]1COC(=O)[C@H]1c1ccccc1

conformer: shape, ΔE (kJ/mol)
1: C1-S2-C5-C6 173°; C8-C10-C11-C12 -154°, 0.0
2: C1-S2-C5-C6 -56°; C8-C10-C11-C12 -151°, 2.6
3: C1-S2-C5-C6 -67°; C8-C10-C11-C12 9°, 8.1
4: C1-S2-C5-C6 73°; C8-C10-C11-C12 30°, 10.0

CS(=O)(=O)[C@H]1COC(=O)[C@@H]1c1ccccc1

1: C1-S2-C5-C6 166°; C8-C10-C11-C12 128°, 0.0
2: C1-S2-C5-C6 -59°; C8-C10-C11-C12 -15°, 4.5
3: C1-S2-C5-C6 62°; C8-C10-C11-C12 -41°, 10.5
4: C1-S2-C5-C6 174°; C8-C10-C11-C12 146°, 12.4

CS(=O)(=O)[C@H]1COC(=O)[C@H]1c1ccncc1

1: C1-S2-C5-C6 171°; C8-C10-C11-C12 28°, 0.0
2: C1-S2-C5-C6 -54°; C8-C10-C11-C12 -152°, 3.9
3: C1-S2-C5-C6 -68°; C8-C10-C11-C12 6°, 6.4
4: C1-S2-C5-C6 73°; C8-C10-C11-C12 29°, 8.1
5: C1-S2-C5-C6 -178°; C8-C10-C11-C12 -133°, 10.4

CS(=O)(=O)[C@H]1COC(=O)[C@@H]1c1ccncc1

1: C1-S2-C5-C6 167°; C8-C10-C11-C12 127°, 0.0
2: C1-S2-C5-C6 -60°; C8-C10-C11-C12 170°, 4.0
3: C1-S2-C5-C6 -60°; C8-C10-C11-C12 -21°, 4.2
4: C1-S2-C5-C6 62°; C8-C10-C11-C12 -38°, 8.0
5: C1-S2-C5-C6 57°; C8-C10-C11-C12 -121°, 11.4

C[S@](=O)[C@@H]1C(=O)OC[C@H]1Br

1: C1-S2-C4-C5 -80°, 0.0
2: C1-S2-C4-C5 -167°, 4.1
3: C1-S2-C4-C5 -79°, 9.3
4: C1-S2-C4-C5 33°, 23.6

C[S@](=O)[C@H]1C(=O)OC[C@@H]1CCO

1: C1-S2-C4-C5 -50°; C8-C9-C10-C11 170°; C9-C10-C11-O12 66°; C10-C11-O12-H24 -92°; hydrogen bond O12-H···O3 1.86 Å, 0.0
2: C1-S2-C4-C5 56°; C8-C9-C10-C11 -53°; C9-C10-C11-O12 -68°; C10-C11-O12-H24 165°, 9.3
3: C1-S2-C4-C5 -54°; C8-C9-C10-C11 -78°; C9-C10-C11-O12 -67°; C10-C11-O12-H24 -27°; hydrogen bond O12-H···O3 1.99 Å, 10.9
4: C1-S2-C4-C5 57°; C8-C9-C10-C11 83°; C9-C10-C11-O12 -61°; C10-C11-O12-H24 180°, 14.5
5: C1-S2-C4-C5 -46°; C8-C9-C10-C11 64°; C9-C10-C11-O12 56°; C10-C11-O12-H24 58°, 15.0